Isomers, computed (isolated molecules, 298.15 K, ±0.012 eV):

**C18H27ClFNO3**

isomer: enthalpy above the lowest of these (eV)
- CC(C)(C)N(C(=O)C1CC1)[C@H]1[C@@H]2CC[C@H](Cl)[C@@]21[C@@H](F)C(=O)CCO: 0.000
- CC(C)(C)N(C(=O)C1CC1)[C@H]1[C@H]2CC[C@@H](Cl)[C@]21[C@H](F)C(=O)CCO: 0.122

**C10H12O**

- CC[C@H]1[C@H]2[C@H](c3ccco3)[C@@H]12: 0.000
- CC[C@@H]1[C@H]2[C@H](c3ccco3)[C@@H]12: 0.056